Conformers, computed (gas phase, atoms numbered as in the SMILES, hydrogens last, ±0.4 kJ/mol)

**C=CCN/C=C\C(F)F**

conformer,shape,energy above the lowest (kJ/mol)
1,C1-C2-C3-N4 -1°; C2-C3-N4-C5 77°; C3-N4-C5-C6 -158°; C5-C6-C7-F8 21°,0.0
2,C1-C2-C3-N4 -121°; C2-C3-N4-C5 -158°; C3-N4-C5-C6 -158°; C5-C6-C7-F8 -90°,1.9
3,C1-C2-C3-N4 -121°; C2-C3-N4-C5 -164°; C3-N4-C5-C6 -157°; C5-C6-C7-F8 31°,2.9
4,C1-C2-C3-N4 -122°; C2-C3-N4-C5 -81°; C3-N4-C5-C6 157°; C5-C6-C7-F8 -136°,3.5
5,C1-C2-C3-N4 -8°; C2-C3-N4-C5 158°; C3-N4-C5-C6 159°; C5-C6-C7-F8 -124°,4.5

**C=C[C@H](CC#N)O/C=C\CCl**

conformer,shape,energy above the lowest (kJ/mol)
1,C1-C2-C3-C4 111°; C2-C3-C4-C5 61°; C2-C3-O7-C8 -75°; C3-O7-C8-C9 163°; C8-C9-C10-Cl11 -101°,0.0
2,C1-C2-C3-C4 113°; C2-C3-C4-C5 173°; C2-C3-O7-C8 -80°; C3-O7-C8-C9 162°; C8-C9-C10-Cl11 -100°,0.3
3,C1-C2-C3-C4 -115°; C2-C3-C4-C5 66°; C2-C3-O7-C8 -67°; C3-O7-C8-C9 167°; C8-C9-C10-Cl11 -111°,2.4
4,C1-C2-C3-C4 109°; C2-C3-C4-C5 -63°; C2-C3-O7-C8 -75°; C3-O7-C8-C9 159°; C8-C9-C10-Cl11 -110°,3.8
5,C1-C2-C3-C4 -118°; C2-C3-C4-C5 -58°; C2-C3-O7-C8 -68°; C3-O7-C8-C9 156°; C8-C9-C10-Cl11 -120°,3.9

**CC(=O)Nc1ccc(B(O)O)[nH]1**

conformer,shape,energy above the lowest (kJ/mol)
1,C1-C2-N4-C5 -179°; C2-N4-C5-C6 180°; C7-C8-B9-O10 -180°; C8-B9-O10-H19 -180°; C8-B9-O11-H20 0°; hydrogen bond N12-H···O3 2.06 Å,0.0
2,C1-C2-N4-C5 179°; C2-N4-C5-C6 -179°; C7-C8-B9-O10 1°; C8-B9-O10-H19 -179°; C8-B9-O11-H20 -180°; hydrogen bond N12-H···O3 2.06 Å,12.4
3,C1-C2-N4-C5 -6°; C2-N4-C5-C6 -84°; C7-C8-B9-O10 1°; C8-B9-O10-H19 0°; C8-B9-O11-H20 -180°,14.9
4,C1-C2-N4-C5 7°; C2-N4-C5-C6 92°; C7-C8-B9-O10 1°; C8-B9-O10-H19 0°; C8-B9-O11-H20 -180°,15.1

**CC(=O)NCS(=O)(=O)NC[N+](=O)[O-]**

conformer,shape,energy above the lowest (kJ/mol)
1,C1-C2-N4-C5 173°; C2-N4-C5-S6 -66°; N4-C5-S6-O7 -22°; C5-S6-N9-C10 106°; S6-N9-C10-N11 -79°; hydrogen bond N9-H···O3 1.99 Å,0.0
2,C1-C2-N4-C5 173°; C2-N4-C5-S6 -92°; N4-C5-S6-O7 -56°; C5-S6-N9-C10 85°; S6-N9-C10-N11 81°,8.1
3,C1-C2-N4-C5 -176°; C2-N4-C5-S6 97°; N4-C5-S6-O7 -167°; C5-S6-N9-C10 -66°; S6-N9-C10-N11 136°,10.2
4,C1-C2-N4-C5 -170°; C2-N4-C5-S6 74°; N4-C5-S6-O7 4°; C5-S6-N9-C10 100°; S6-N9-C10-N11 76°,12.0
5,C1-C2-N4-C5 -170°; C2-N4-C5-S6 101°; N4-C5-S6-O7 -66°; C5-S6-N9-C10 81°; S6-N9-C10-N11 -91°,16.4

**N#Cc1ccc([C@H]2CC[C@H](C3CC3)C2)cc1**

conformer,shape,energy above the lowest (kJ/mol)
1,C5-C6-C7-C8 -67°; C9-C10-C11-C12 157°,0.0
2,C5-C6-C7-C8 -61°; C9-C10-C11-C12 86°,0.5
3,C5-C6-C7-C8 122°; C9-C10-C11-C12 154°,1.2
4,C5-C6-C7-C8 -53°; C9-C10-C11-C12 89°,1.8
5,C5-C6-C7-C8 112°; C9-C10-C11-C12 31°,4.4

**N#Cc1ccc([C@H]2CC[C@@H](C3CC3)C2)cc1**

conformer,shape,energy above the lowest (kJ/mol)
1,C5-C6-C7-C8 -60°; C9-C10-C11-C12 -85°,0.0
2,C5-C6-C7-C8 -52°; C9-C10-C11-C12 -86°,0.3
3,C5-C6-C7-C8 -57°; C9-C10-C11-C12 -157°,1.1
4,C5-C6-C7-C8 -63°; C9-C10-C11-C12 -88°,1.8
5,C5-C6-C7-C8 30°; C9-C10-C11-C12 -87°,4.8